Bonds broken and formed, computed (isolated molecules, 298.15 K, bond dissociation enthalpies in kcal/mol, ±0.6 kcal/mol)

CC(C)(C)CC(O)COS(C)(=O)=O + hydrogen peroxide, OO → CS(=O)(=O)OCO + CC(C)(C)CC(O)O
Broken: C-C in CC(C)(C)CC(O)COS(C)(=O)=O 87.8, O-O in hydrogen peroxide, OO 50.1
Formed: C-O in CS(=O)(=O)OCO 101.4, C-O in CC(C)(C)CC(O)O 98.6
ΔH = 137.9 - 200.0 = -62.1 kcal/mol